**Calculated torsional energies (isolated molecules, the rest relaxed at each angle, atoms numbered as in the SMILES, hydrogens last, ±0.4 kJ/mol)**

C[C@@H](C=O)c1cccs1:

C1-C2-C5-C6 angle (degrees): relative energy (kJ/mol)
- -150: 10
- -120: 6
- -90: 1
- -60: 1
- -30: 1
- 0: 4
- 30: 9
- 60: 9
- 90: 3
- 120: 0
- 150: 1
- 180: 5

C1=C[C@@H]2C(=C1)C=C[C@@H]2C1CC1:

C7-C8-C9-C10 angle (degrees): relative energy (kJ/mol)
- -150: 8
- -120: 19
- -90: 18
- -60: 6
- -30: 2
- 0: 12
- 30: 17
- 60: 6
- 90: 0
- 120: 11
- 150: 25
- 180: 12

CC(=O)NC=N:

C2-N4-C5-N6 angle (degrees): relative energy (kJ/mol)
- -150: 5
- -120: 21
- -90: 36
- -60: 21
- -30: 5
- 0: 0
- 30: 5
- 60: 21
- 90: 36
- 120: 21
- 150: 5
- 180: 0

C#CCC1=CCC[C@@H]1c1ccc(C#N)cc1:

C2-C3-C4-C5 angle (degrees): relative energy (kJ/mol)
- -150: 3
- -120: 1
- -90: 7
- -60: 12
- -30: 5
- 0: 0
- 30: 5
- 60: 10
- 90: 8
- 120: 5
- 150: 7
- 180: 10

C#CCCCl:

C2-C3-C4-Cl5 angle (degrees): relative energy (kJ/mol)
- -150: 8
- -120: 17
- -90: 9
- -60: 4
- -30: 17
- 0: 28
- 30: 17
- 60: 4
- 90: 9
- 120: 17
- 150: 8
- 180: 0

CC(=O)c1cc(-c2ccc(F)cc2)no1:

C5-C6-C7-C8 angle (degrees): relative energy (kJ/mol)
- -150: 1
- -120: 8
- -90: 14
- -60: 8
- -30: 1
- 0: 0
- 30: 1
- 60: 8
- 90: 14
- 120: 8
- 150: 1
- 180: 0